Deprotonation enthalpies (calculated, gas phase, 298.15 K, from a machine-learned potential, ±0.5 kcal/mol)

NC(CO)CC(F)(F)F

ion formed	atom	deprotonation enthalpy (kcal/mol)
NC(C[O-])CC(F)(F)F	O	364.7
[NH-]C(CO)CC(F)(F)F	N	374.1

NC(CO)CCO

ion formed	atom	deprotonation enthalpy (kcal/mol)
NC(C[O-])CCO	O	355.5
NC(CO)CC[O-]	O	358.7
[NH-]C(CO)CCO	N	368.0

NC(CO)CCl

ion formed	atom	deprotonation enthalpy (kcal/mol)
NC(C[O-])CCl	O	365.5
[NH-]C(CO)CCl	N	372.3

NCC(CO)c1ccc([N+](=O)[O-])cc1

ion formed	atom	deprotonation enthalpy (kcal/mol)
NCC(C[O-])c1ccc([N+](=O)[O-])cc1	O	357.4

NCC(Cl)CO

ion formed	atom	deprotonation enthalpy (kcal/mol)
NCC(Cl)C[O-]	O	361.2

NCCC(CO)CC(=O)O

ion formed	atom	deprotonation enthalpy (kcal/mol)
NCCC(CO)CC(=O)[O-]	O	337.7
NCCC([CH-]C(=O)O)CO	C	355.9

NCCC(CO)Oc1ccccc1

ion formed	atom	deprotonation enthalpy (kcal/mol)
NCCC(C[O-])Oc1ccccc1	O	362.5

NCCC(CO)c1ccc(C(F)(F)F)cc1

ion formed	atom	deprotonation enthalpy (kcal/mol)
NCCC(C[O-])c1ccc(C(F)(F)F)cc1	O	359.4